Bond strengths (calculated, gas phase, 298.15 K, from a machine-learned potential, ±2 kJ/mol)

**CN(C)CNC(=O)CC(=O)O**

| bond | radicals formed | bond dissociation enthalpy (kJ/mol) |
| --- | --- | --- |
| O-H | CN(C)CNC(=O)CC([O])=O + hydrogen atom ([H]) | 465.2 |
| C-O | CN(C)CNC(=O)C[C]=O + hydroxyl radical ([OH]) | 460.9 |
| N-H | CN(C)C[N]C(=O)CC(=O)O + hydrogen atom ([H]) | 456.9 |
| C-N | CN(C)C[NH] + O=[C]CC(=O)O | 421.1 |
| C-H | [CH2]N(C)CNC(=O)CC(=O)O + hydrogen atom ([H]) | 394.3 |
| C-N | [CH2]N(C)C + [NH]C(=O)CC(=O)O | 389.1 |
| C-H | CN(C)CNC(=O)[CH]C(=O)O + hydrogen atom ([H]) | 388.8 |
| C-H | CN(C)[CH]NC(=O)CC(=O)O + hydrogen atom ([H]) | 385.7 |
| C-C | [CH2]C(=O)NCN(C)C + O=[C]O | 375.3 |
| C-C | CN(C)CN[C]=O + [CH2]C(=O)O | 350.2 |
| C-N | methyl radical ([CH3]) + C[N]CNC(=O)CC(=O)O | 333.0 |
| C-N | C[N]C + [CH2]NC(=O)CC(=O)O | 321.0 |

**CC(CN)CBr**

| bond | radicals formed | bond dissociation enthalpy (kJ/mol) |
| --- | --- | --- |
| C-H | [CH2]C(CN)CBr + hydrogen atom ([H]) | 428.0 |
| N-H | CC(C[NH])CBr + hydrogen atom ([H]) | 415.8 |
| C-H | CC([CH]Br)CN + hydrogen atom ([H]) | 415.2 |
| C-H | CC([CH]N)CBr + hydrogen atom ([H]) | 388.4 |
| C-H | C[C](CN)CBr + hydrogen atom ([H]) | 388.2 |
| C-C | C[CH]CN + [CH2]Br | 376.8 |
| C-C | methyl radical ([CH3]) + NC[CH]CBr | 362.2 |
| C-N | [CH2]C(C)CBr + amino radical ([NH2]) | 362.1 |
| C-C | C[CH]CBr + [CH2]N | 328.7 |
| C-Br | [CH2]C(C)CN + bromine atom ([Br]) | 303.0 |